Electron affinities of radicals, computed (isolated molecules, 298.15 K, ±2 kJ/mol)

radical	anion	electron affinity (kJ/mol)
O=C1NC(c2ccccc2)[C]1c1cccs1	O=C1NC(c2ccccc2)[C-]1c1cccs1	190
O=C1NC(S)[C]1C1CCC1	O=C1NC(S)[C-]1C1CCC1	192
O=C1NC[C]1Br	O=C1NC[C-]1Br	198
O=C1NC(OC(F)(F)F)[C]1O	O=C1NC(OC(F)(F)F)[C-]1O	203
O=C1NC(c2cccs2)[C]1c1ccc(F)cc1	O=C1NC(c2cccs2)[C-]1c1ccc(F)cc1	213
O=C1NC[C]1B(O)O	O=C1NC[C-]1B(O)O	224
O=C1NC(c2ccco2)[C]1[SiH3]	O=C1NC(c2ccco2)[C-]1[SiH3]	226
O=C1NC(c2cccs2)[C]1OC(F)(F)F	O=C1NC(c2cccs2)[C-]1OC(F)(F)F	231
O=C1NC[C]1C(F)F	O=C1NC[C-]1C(F)F	238
O=C1NC([S])C1C1CCC1	O=C1NC([S-])C1C1CCC1	262
[O]C1C(=O)NC1OC(F)(F)F	O=C1NC(OC(F)(F)F)C1[O-]	281
O=C1NC(S)[C]1c1ccc([N+](=O)[O-])cc1	O=C1NC(S)[C-]1c1ccc([N+](=O)[O-])cc1	286
O=C1NC([N+](=O)[O-])[C]1[SiH3]	O=C1NC([N+](=O)[O-])[C-]1[SiH3]	292
O=C1[N]CC1B(O)O	O=C1[N-]CC1B(O)O	297
O=C1[N]CC1C(F)F	O=C1[N-]CC1C(F)F	304
O=C1NC([S])C1c1ccc([N+](=O)[O-])cc1	O=C1NC([S-])C1c1ccc([N+](=O)[O-])cc1	307
O=C1[N]C(S)C1C1CCC1	O=C1[N-]C(S)C1C1CCC1	311
O=C1[N]C(c2ccco2)C1[SiH3]	O=C1[N-]C(c2ccco2)C1[SiH3]	312
O=C1[N]CC1Br	O=C1[N-]CC1Br	315
O=C1[N]C(c2ccccc2)C1c1cccs1	O=C1[N-]C(c2ccccc2)C1c1cccs1	315
O=C1[N]C(c2cccs2)C1c1ccc(F)cc1	O=C1[N-]C(c2cccs2)C1c1ccc(F)cc1	325
[O]B(O)C1CNC1=O	O=C1NCC1B([O-])O	325
O=C1[N]C(c2cccs2)C1OC(F)(F)F	O=C1[N-]C(c2cccs2)C1OC(F)(F)F	352
O=C1[N]C(S)C1c1ccc([N+](=O)[O-])cc1	O=C1[N-]C(S)C1c1ccc([N+](=O)[O-])cc1	358
O=C1[N]C([N+](=O)[O-])C1[SiH3]	O=C1[N-]C([N+](=O)[O-])C1[SiH3]	375
O=C1[N]C(c2ccc(Cl)cc2)C1[N+](=O)[O-]	O=C1[N-]C(c2ccc(Cl)cc2)C1[N+](=O)[O-]	379